Conformers, calculated (isolated molecules, atoms numbered as in the SMILES, hydrogens last, ±0.1 kcal/mol)

**COC(=O)c1cccc(C2CC2)c1**

| conformer | shape | ΔE (kcal/mol) |
| --- | --- | --- |
| 1 | C1-O2-C3-O4 0°; O2-C3-C5-C6 0°; C8-C9-C10-C11 -145° | 0.00 |
| 2 | C1-O2-C3-O4 0°; O2-C3-C5-C6 -180°; C8-C9-C10-C11 -145° | 0.16 |
| 3 | C1-O2-C3-O4 0°; O2-C3-C5-C6 0°; C8-C9-C10-C11 -35° | 0.20 |
| 4 | C1-O2-C3-O4 0°; O2-C3-C5-C6 -180°; C8-C9-C10-C11 -36° | 0.28 |
| 5 | C1-O2-C3-O4 0°; O2-C3-C5-C6 0°; C8-C9-C10-C11 -57° | 1.19 |

**CCO[C@]1(NO)CCCS[C@@H]1C#Cc1cccnc1**

| conformer | shape | ΔE (kcal/mol) |
| --- | --- | --- |
| 1 | C1-C2-O3-C4 167°; C2-O3-C4-N5 -62°; O3-C4-N5-O6 -76°; C4-N5-O6-H26 111°; O3 on C4 equatorial; N5 on C4 axial; C12 on C11 axial | 0.00 |
| 2 | C1-C2-O3-C4 166°; C2-O3-C4-N5 -62°; O3-C4-N5-O6 -77°; C4-N5-O6-H26 110°; O3 on C4 equatorial; N5 on C4 axial; C12 on C11 axial | 0.01 |
| 3 | C1-C2-O3-C4 179°; C2-O3-C4-N5 -68°; O3-C4-N5-O6 79°; C4-N5-O6-H26 116°; O3 on C4 equatorial; N5 on C4 axial; C12 on C11 axial | 1.26 |
| 4 | C1-C2-O3-C4 176°; C2-O3-C4-N5 -68°; O3-C4-N5-O6 80°; C4-N5-O6-H26 115°; O3 on C4 equatorial; N5 on C4 axial; C12 on C11 axial | 1.34 |
| 5 | C1-C2-O3-C4 -168°; C2-O3-C4-N5 69°; O3-C4-N5-O6 171°; C4-N5-O6-H26 125°; O3 on C4 axial; N5 on C4 equatorial; C12 on C11 equatorial | 2.84 |